## Deprotonation enthalpies of CC(=N)NC(C)=O, computed (gas phase, 298.15 K, machine-learned potential, ±1.8 kJ/mol)

| ion formed | atom | deprotonation enthalpy (kJ/mol) |
| --- | --- | --- |
| CC(=N)[N-]C(C)=O | N | 1455 |
| [CH2-]C(=O)NC(C)=N | C | 1530 |